Effects of one substituent (computed, isolated molecules, 298.15 K, ±0.5 kcal/mol)

Bond dissociation enthalpy:

substituent      molecule                     product                              bond dissociation enthalpy (kcal/mol)
fluoro           CC(C)(C)c1cocc1F             CC(C)(C)c1[c]occ1F + [H]             119.4
tert-butyl       CC(C)(C)c1cocc1C(C)(C)C      CC(C)(C)c1[c]occ1C(C)(C)C + [H]      117.8
mercapto         CC(C)(C)c1cocc1S             CC(C)(C)c1[c]occ1S + [H]             119.0
nitro            CC(C)(C)c1cocc1[N+](=O)[O-]  CC(C)(C)c1[c]occ1[N+](=O)[O-] + [H]  120.1
trifluoromethyl  CC(C)(C)c1cocc1C(F)(F)F      CC(C)(C)c1[c]occ1C(F)(F)F + [H]      119.9
acetyl           CC(=O)c1cocc1C(C)(C)C        CC(=O)c1co[c]c1C(C)(C)C + [H]        119.7
vinyl            C=Cc1cocc1C(C)(C)C           C=Cc1co[c]c1C(C)(C)C + [H]           119.2
phenyl           CC(C)(C)c1cocc1-c1ccccc1     CC(C)(C)c1[c]occ1-c1ccccc1 + [H]     118.9
bromo            CC(C)(C)c1cocc1Br            CC(C)(C)c1[c]occ1Br + [H]            119.3
H                CC(C)(C)c1ccoc1              CC(C)(C)c1[c]occ1 + [H]              119.6
methylsulfonyl   CC(C)(C)c1cocc1S(C)(=O)=O    CC(C)(C)c1[c]occ1S(C)(=O)=O + [H]    119.8
methyl           Cc1cocc1C(C)(C)C             Cc1co[c]c1C(C)(C)C + [H]             118.9
methoxycarbonyl  COC(=O)c1cocc1C(C)(C)C       COC(=O)c1co[c]c1C(C)(C)C + [H]       119.9
cyclopropyl      CC(C)(C)c1cocc1C1CC1         CC(C)(C)c1[c]occ1C1CC1 + [H]         118.9
methoxy          COc1cocc1C(C)(C)C            COc1co[c]c1C(C)(C)C + [H]            119.1
chloro           CC(C)(C)c1cocc1Cl            CC(C)(C)c1[c]occ1Cl + [H]            119.4
amino            CC(C)(C)c1cocc1N             CC(C)(C)c1[c]occ1N + [H]             118.8
ethyl            CCc1cocc1C(C)(C)C            CCc1co[c]c1C(C)(C)C + [H]            118.8
isopropyl        CC(C)c1cocc1C(C)(C)C         CC(C)c1co[c]c1C(C)(C)C + [H]         118.9
formyl           CC(C)(C)c1cocc1C=O           CC(C)(C)c1[c]occ1C=O + [H]           119.9

Proton affinity:

substituent    molecule                     product                          proton affinity (kcal/mol)
H              CC(=O)SCc1cccs1              CC(=O)[SH+]Cc1cccs1              190.9
hydroxymethyl  O=C(CCO)SCc1cccs1            O=C(CCO)[SH+]Cc1cccs1            196.9
chloromethyl   O=C(CCCl)SCc1cccs1           O=C(CCCl)[SH+]Cc1cccs1           192.3
nitro          O=C(C[N+](=O)[O-])SCc1cccs1  O=C(C[N+](=O)[O-])[SH+]Cc1cccs1  183.9
propynyl       CC#CCC(=O)SCc1cccs1          CC#CCC(=O)[SH+]Cc1cccs1          195.8
mercapto       O=C(CS)SCc1cccs1             O=C(CS)[SH+]Cc1cccs1             191.1

substituent      molecule                 product                      proton affinity (kcal/mol)
hydroxymethyl    CCc1coc(CO)n1            CCc1coc(CO)[nH+]1            221.5
chloro           CCc1coc(Cl)n1            CCc1coc(Cl)[nH+]1            211.2
nitro            CCc1coc([N+](=O)[O-])n1  CCc1coc([N+](=O)[O-])[nH+]1  200.2
methoxy          CCc1coc(OC)n1            CCc1coc(OC)[nH+]1            221.4
methylthio       CCc1coc(SC)n1            CCc1coc(SC)[nH+]1            221.9
methylsulfonyl   CCc1coc(S(C)(=O)=O)n1    CCc1coc(S(C)(=O)=O)[nH+]1    210.3
phenyl           CCc1coc(-c2ccccc2)n1     CCc1coc(-c2ccccc2)[nH+]1     224.0
methoxycarbonyl  CCc1coc(C(=O)OC)n1       CCc1coc(C(=O)OC)[nH+]1       216.8
benzyl           CCc1coc(Cc2ccccc2)n1     CCc1coc(Cc2ccccc2)[nH+]1     226.8
carbamoyl        CCc1coc(C(N)=O)n1        CCc1coc(C(N)=O)[nH+]1        215.4
trifluoromethyl  CCc1coc(C(F)(F)F)n1      CCc1coc(C(F)(F)F)[nH+]1      205.3
bromo            CCc1coc(Br)n1            CCc1coc(Br)[nH+]1            212.6
vinyl            C=Cc1nc(CC)co1           C=Cc1[nH+]c(CC)co1           220.8
hydroxy          CCc1coc(O)n1             CCc1coc(O)[nH+]1             216.8
isopropyl        CCc1coc(C(C)C)n1         CCc1coc(C(C)C)[nH+]1         224.1
aminomethyl      CCc1coc(CN)n1            CCc1coc(CN)[nH+]1            226.1
H                CCc1cocn1                CCc1coc[nH+]1                214.4
ethyl            CCc1coc(CC)n1            CCc1coc(CC)[nH+]1            222.9
cyano            CCc1coc(C#N)n1           CCc1coc(C#N)[nH+]1           200.7
mercapto         CCc1coc(S)n1             CCc1coc(S)[nH+]1             217.2